**Effects of one substituent (computed, isolated molecules, 298.15 K, ±0.5 kcal/mol)**

**Bond dissociation enthalpy**

substituent	molecule	product	bond dissociation enthalpy (kcal/mol)
tert-butyl	CC(C)(C)C(F)NC(=O)c1ccccc1	CC(C)(C)C(F)NC(=O)c1cc[c]cc1 + [H]	112.9
isopropyl	CC(C)C(F)NC(=O)c1ccccc1	CC(C)C(F)NC(=O)c1cc[c]cc1 + [H]	112.9
carbamoyl	NC(=O)C(F)NC(=O)c1ccccc1	NC(=O)C(F)NC(=O)c1cc[c]cc1 + [H]	112.9
methoxy	COC(F)NC(=O)c1ccccc1	COC(F)NC(=O)c1cc[c]cc1 + [H]	112.9
vinyl	C=CC(F)NC(=O)c1ccccc1	C=CC(F)NC(=O)c1cc[c]cc1 + [H]	112.9
acetoxy	CC(=O)OC(F)NC(=O)c1ccccc1	CC(=O)OC(F)NC(=O)c1cc[c]cc1 + [H]	113.0
methyl	CC(F)NC(=O)c1ccccc1	CC(F)NC(=O)c1cc[c]cc1 + [H]	113.0
methylthio	CSC(F)NC(=O)c1ccccc1	CSC(F)NC(=O)c1cc[c]cc1 + [H]	113.0
H	O=C(NCF)c1ccccc1	O=C(NCF)c1cc[c]cc1 + [H]	113.0
carboxy	O=C(NC(F)C(=O)O)c1ccccc1	O=C(NC(F)C(=O)O)c1cc[c]cc1 + [H]	113.0
hydroxymethyl	O=C(NC(F)CO)c1ccccc1	O=C(NC(F)CO)c1cc[c]cc1 + [H]	113.0
bromo	O=C(NC(F)Br)c1ccccc1	O=C(NC(F)Br)c1cc[c]cc1 + [H]	113.1

substituent	molecule	product	bond dissociation enthalpy (kcal/mol)
tert-butyl	CC(C)(C)c1ccc2ccc(C3CC3)nc2c1	CC(C)(C)c1c[c]c2ccc(C3CC3)nc2c1 + [H]	112.4
isopropyl	CC(C)c1ccc2ccc(C3CC3)nc2c1	CC(C)c1c[c]c2ccc(C3CC3)nc2c1 + [H]	112.5
aminomethyl	NCc1ccc2ccc(C3CC3)nc2c1	NCc1c[c]c2ccc(C3CC3)nc2c1 + [H]	112.5
ethyl	CCc1ccc2ccc(C3CC3)nc2c1	CCc1c[c]c2ccc(C3CC3)nc2c1 + [H]	112.6
methyl	Cc1ccc2ccc(C3CC3)nc2c1	Cc1c[c]c2ccc(C3CC3)nc2c1 + [H]	112.6
amino	Nc1ccc2ccc(C3CC3)nc2c1	Nc1c[c]c2ccc(C3CC3)nc2c1 + [H]	112.7
acetyl	CC(=O)c1ccc2ccc(C3CC3)nc2c1	CC(=O)c1c[c]c2ccc(C3CC3)nc2c1 + [H]	112.7
methylthio	CSc1ccc2ccc(C3CC3)nc2c1	CSc1c[c]c2ccc(C3CC3)nc2c1 + [H]	112.7
acetamido	CC(=O)Nc1ccc2ccc(C3CC3)nc2c1	CC(=O)Nc1c[c]c2ccc(C3CC3)nc2c1 + [H]	112.8
carbamoyl	NC(=O)c1ccc2ccc(C3CC3)nc2c1	NC(=O)c1c[c]c2ccc(C3CC3)nc2c1 + [H]	112.9
ethynyl	C#Cc1ccc2ccc(C3CC3)nc2c1	C#Cc1c[c]c2ccc(C3CC3)nc2c1 + [H]	112.9
nitro	O=[N+]([O-])c1ccc2ccc(C3CC3)nc2c1	O=[N+]([O-])c1c[c]c2ccc(C3CC3)nc2c1 + [H]	113.4

**Proton affinity**

substituent	molecule	product	proton affinity (kcal/mol)
cyano	CC(=O)OC(C)CC#N	CC(=O)[OH+]C(C)CC#N	178.1
chloro	CC(=O)OC(C)CCl	CC(=O)[OH+]C(C)CCl	183.4
isopropyl	CC(=O)OC(C)CC(C)C	CC(=O)[OH+]C(C)CC(C)C	186.1
4-fluorophenyl	CC(=O)OC(C)Cc1ccc(F)cc1	CC(=O)[OH+]C(C)Cc1ccc(F)cc1	188.7
chloromethyl	CC(=O)OC(C)CCCl	CC(=O)[OH+]C(C)CCCl	189.5
fluoromethyl	CC(=O)OC(C)CCF	CC(=O)[OH+]C(C)CCF	190.2
propynyl	CC#CCC(C)OC(C)=O	CC#CCC(C)[OH+]C(C)=O	190.3
phenoxy	CC(=O)OC(C)COc1ccccc1	CC(=O)[OH+]C(C)COc1ccccc1	190.3
methoxy	COCC(C)OC(C)=O	COCC(C)[OH+]C(C)=O	191.5
methylthio	CSCC(C)OC(C)=O	CSCC(C)[OH+]C(C)=O	192.7
4-methylphenyl	CC(=O)OC(C)Cc1ccc(C)cc1	CC(=O)[OH+]C(C)Cc1ccc(C)cc1	193.0
2-hydroxyethyl	CC(=O)OC(C)CCCO	CC(=O)[OH+]C(C)CCCO	201.4